Bond dissociation enthalpy by substituent, computed (isolated molecules, 298.15 K, ±0.6 kcal/mol)

substituent	molecule	product	bond dissociation enthalpy (kcal/mol)
methylthio	CSCC(=O)N(C)CC(C)C	CSCC(=O)N(C)[CH]C(C)C + [H]	95.6
cyano	CC(C)CN(C)C(=O)CC#N	CC(C)[CH]N(C)C(=O)CC#N + [H]	94.2
tert-butyl	CC(C)CN(C)C(=O)CC(C)(C)C	CC(C)[CH]N(C)C(=O)CC(C)(C)C + [H]	93.6
hydroxy	CC(C)CN(C)C(=O)CO	CC(C)[CH]N(C)C(=O)CO + [H]	95.7
dimethylamino	CC(C)CN(C)C(=O)CN(C)C	CC(C)[CH]N(C)C(=O)CN(C)C + [H]	96.5
carbamoyl	CC(C)CN(C)C(=O)CC(N)=O	CC(C)[CH]N(C)C(=O)CC(N)=O + [H]	95.5
ethyl	CCCC(=O)N(C)CC(C)C	CCCC(=O)N(C)[CH]C(C)C + [H]	93.5
oxiranyl	CC(C)CN(C)C(=O)CC1CO1	CC(C)[CH]N(C)C(=O)CC1CO1 + [H]	94.5
acetamido	CC(=O)NCC(=O)N(C)CC(C)C	CC(=O)NCC(=O)N(C)[CH]C(C)C + [H]	94.4
isopropyl	CC(C)CC(=O)N(C)CC(C)C	CC(C)[CH]N(C)C(=O)CC(C)C + [H]	93.9
acetoxy	CC(=O)OCC(=O)N(C)CC(C)C	CC(=O)OCC(=O)N(C)[CH]C(C)C + [H]	96.7
formyl	CC(C)CN(C)C(=O)CC=O	CC(C)[CH]N(C)C(=O)CC=O + [H]	94.3
hydroxymethyl	CC(C)CN(C)C(=O)CCO	CC(C)[CH]N(C)C(=O)CCO + [H]	97.6
methyl	CCC(=O)N(C)CC(C)C	CCC(=O)N(C)[CH]C(C)C + [H]	94.7
aminomethyl	CC(C)CN(C)C(=O)CCN	CC(C)[CH]N(C)C(=O)CCN + [H]	96.7
mercapto	CC(C)CN(C)C(=O)CS	CC(C)[CH]N(C)C(=O)CS + [H]	94.7
cyclopropyl	CC(C)CN(C)C(=O)CC1CC1	CC(C)[CH]N(C)C(=O)CC1CC1 + [H]	93.0
chloro	CC(C)CN(C)C(=O)CCl	CC(C)[CH]N(C)C(=O)CCl + [H]	94.5
carboxy	CC(C)CN(C)C(=O)CC(=O)O	CC(C)[CH]N(C)C(=O)CC(=O)O + [H]	96.3
methylsulfonyl	CC(C)CN(C)C(=O)CS(C)(=O)=O	CC(C)[CH]N(C)C(=O)CS(C)(=O)=O + [H]	95.0
phenyl	CC(C)CN(C)C(=O)Cc1ccccc1	CC(C)[CH]N(C)C(=O)Cc1ccccc1 + [H]	93.8
ethynyl	C#CCC(=O)N(C)CC(C)C	C#CCC(=O)N(C)[CH]C(C)C + [H]	94.5
methoxy	COCC(=O)N(C)CC(C)C	COCC(=O)N(C)[CH]C(C)C + [H]	94.8
nitro	CC(C)CN(C)C(=O)C[N+](=O)[O-]	CC(C)[CH]N(C)C(=O)C[N+](=O)[O-] + [H]	93.0
acetyl	CC(=O)CC(=O)N(C)CC(C)C	CC(=O)CC(=O)N(C)[CH]C(C)C + [H]	95.3
trifluoromethyl	CC(C)CN(C)C(=O)CC(F)(F)F	CC(C)[CH]N(C)C(=O)CC(F)(F)F + [H]	94.5
vinyl	C=CCC(=O)N(C)CC(C)C	C=CCC(=O)N(C)[CH]C(C)C + [H]	94.0
fluoro	CC(C)CN(C)C(=O)CF	CC(C)[CH]N(C)C(=O)CF + [H]	94.8
bromo	CC(C)CN(C)C(=O)CBr	CC(C)[CH]N(C)C(=O)CBr + [H]	94.2
H	CC(=O)N(C)CC(C)C	CC(=O)N(C)[CH]C(C)C + [H]	93.5
methoxycarbonyl	COC(=O)CC(=O)N(C)CC(C)C	COC(=O)CC(=O)N(C)[CH]C(C)C + [H]	96.0
amino	CC(C)CN(C)C(=O)CN	CC(C)[CH]N(C)C(=O)CN + [H]	93.7

substituent	molecule	product	bond dissociation enthalpy (kcal/mol)
aminomethyl	NCc1ccc2cc(Cc3ccccc3)oc2c1	NCc1c[c]c2cc(Cc3ccccc3)oc2c1 + [H]	113.2
ethynyl	C#Cc1ccc2cc(Cc3ccccc3)oc2c1	C#Cc1c[c]c2cc(Cc3ccccc3)oc2c1 + [H]	113.6
fluoro	Fc1ccc2cc(Cc3ccccc3)oc2c1	Fc1c[c]c2cc(Cc3ccccc3)oc2c1 + [H]	113.7
methoxy	COc1ccc2cc(Cc3ccccc3)oc2c1	COc1c[c]c2cc(Cc3ccccc3)oc2c1 + [H]	113.3
amino	Nc1ccc2cc(Cc3ccccc3)oc2c1	Nc1c[c]c2cc(Cc3ccccc3)oc2c1 + [H]	113.2
bromo	Brc1ccc2cc(Cc3ccccc3)oc2c1	Brc1c[c]c2cc(Cc3ccccc3)oc2c1 + [H]	113.5
cyano	N#Cc1ccc2cc(Cc3ccccc3)oc2c1	N#Cc1c[c]c2cc(Cc3ccccc3)oc2c1 + [H]	114.0
ethyl	CCc1ccc2cc(Cc3ccccc3)oc2c1	CCc1c[c]c2cc(Cc3ccccc3)oc2c1 + [H]	113.2
hydroxy	Oc1ccc2cc(Cc3ccccc3)oc2c1	Oc1c[c]c2cc(Cc3ccccc3)oc2c1 + [H]	113.4
vinyl	C=Cc1ccc2cc(Cc3ccccc3)oc2c1	C=Cc1c[c]c2cc(Cc3ccccc3)oc2c1 + [H]	113.4
methyl	Cc1ccc2cc(Cc3ccccc3)oc2c1	Cc1c[c]c2cc(Cc3ccccc3)oc2c1 + [H]	113.2
H	c1ccc(Cc2cc3ccccc3o2)cc1	[c]1cccc2oc(Cc3ccccc3)cc12 + [H]	113.3
chloro	Clc1ccc2cc(Cc3ccccc3)oc2c1	Clc1c[c]c2cc(Cc3ccccc3)oc2c1 + [H]	113.6
methylthio	CSc1ccc2cc(Cc3ccccc3)oc2c1	CSc1c[c]c2cc(Cc3ccccc3)oc2c1 + [H]	113.3
formyl	O=Cc1ccc2cc(Cc3ccccc3)oc2c1	O=Cc1c[c]c2cc(Cc3ccccc3)oc2c1 + [H]	113.6
mercapto	Sc1ccc2cc(Cc3ccccc3)oc2c1	Sc1c[c]c2cc(Cc3ccccc3)oc2c1 + [H]	113.4
hydroxymethyl	OCc1ccc2cc(Cc3ccccc3)oc2c1	OCc1c[c]c2cc(Cc3ccccc3)oc2c1 + [H]	113.3

substituent	molecule	product	bond dissociation enthalpy (kcal/mol)
trifluoromethoxy	CC(=O)CCC(=N)OCOC(F)(F)F	CC(=O)C[CH]C(=N)OCOC(F)(F)F + [H]	93.4
mercapto	CC(=O)CCC(=N)OCS	CC(=O)C[CH]C(=N)OCS + [H]	93.6
methoxymethyl	COCCOC(=N)CCC(C)=O	COCCOC(=N)[CH]CC(C)=O + [H]	94.2
2-thienyl	CC(=O)CCC(=N)OCc1cccs1	CC(=O)C[CH]C(=N)OCc1cccs1 + [H]	92.8
phenoxy	CC(=O)CCC(=N)OCOc1ccccc1	CC(=O)C[CH]C(=N)OCOc1ccccc1 + [H]	93.4
H	COC(=N)CCC(C)=O	COC(=N)[CH]CC(C)=O + [H]	92.8